**Conformers (calculated, isolated molecules, atoms numbered as in the SMILES, hydrogens last, ±0.4 kJ/mol)**

C=CC[C@@H]1C(=O)NC(=O)[C@H]1OC(C)=O

conformer: shape | energy above the lowest (kJ/mol)
1: C1-C2-C3-C4 112°; C2-C3-C4-C5 58°; C8-C10-O11-C12 52°; C10-O11-C12-C13 -177° | 0.00
2: C1-C2-C3-C4 108°; C2-C3-C4-C5 59°; C8-C10-O11-C12 -152°; C10-O11-C12-C13 176° | 0.99
3: C1-C2-C3-C4 -111°; C2-C3-C4-C5 -177°; C8-C10-O11-C12 -107°; C10-O11-C12-C13 -179° | 3.69
4: C1-C2-C3-C4 -105°; C2-C3-C4-C5 61°; C8-C10-O11-C12 -166°; C10-O11-C12-C13 179° | 5.44
5: C1-C2-C3-C4 -119°; C2-C3-C4-C5 -72°; C8-C10-O11-C12 52°; C10-O11-C12-C13 -177° | 6.54

N[C@@H](CO)C(=O)OCC=O

1: H11-N1-C2-C3 158°; N1-C2-C3-O4 -55°; C2-C3-O4-H16 43°; N1-C2-C5-O6 -14°; C2-C5-O7-C8 -176°; hydrogen bond O4-H···N1 2.20 Å | 0.00
2: H11-N1-C2-C3 -145°; N1-C2-C3-O4 59°; C2-C3-O4-H16 -50°; N1-C2-C5-O6 8°; C2-C5-O7-C8 177°; hydrogen bond O4-H···N1 2.29 Å | 1.21
3: H11-N1-C2-C3 158°; N1-C2-C3-O4 -55°; C2-C3-O4-H16 44°; N1-C2-C5-O6 -13°; C2-C5-O7-C8 179°; hydrogen bond O4-H···N1 2.21 Å | 2.93
4: H11-N1-C2-C3 94°; N1-C2-C3-O4 58°; C2-C3-O4-H16 -48°; N1-C2-C5-O6 10°; C2-C5-O7-C8 178°; hydrogen bond O4-H···N1 2.27 Å | 3.76
5: H11-N1-C2-C3 -146°; N1-C2-C3-O4 58°; C2-C3-O4-H16 -48°; N1-C2-C5-O6 10°; C2-C5-O7-C8 179°; hydrogen bond O4-H···N1 2.28 Å | 6.33

O=C1OC[C@@H](c2ccc(Cl)cc2)[C@H]1C(F)F

1: C4-C5-C6-C7 36°; C5-C13-C14-F15 -171° | 0.00
2: C4-C5-C6-C7 39°; C5-C13-C14-F15 -68° | 4.29
3: C4-C5-C6-C7 40°; C5-C13-C14-F15 -178° | 6.45
4: C4-C5-C6-C7 37°; C5-C13-C14-F15 78° | 13.37
5: C4-C5-C6-C7 33°; C5-C13-C14-F15 167° | 16.61

Cl[C@@H](CCOc1ccccc1)c1ccncc1

1: Cl1-C2-C3-C4 -179°; C2-C3-C4-O5 57°; C3-C4-O5-C6 -175°; C4-O5-C6-C7 -1°; Cl1-C2-C12-C13 138° | 0.00
2: Cl1-C2-C3-C4 -179°; C2-C3-C4-O5 57°; C3-C4-O5-C6 -177°; C4-O5-C6-C7 -3°; Cl1-C2-C12-C13 137° | 0.08
3: Cl1-C2-C3-C4 -63°; C2-C3-C4-O5 -61°; C3-C4-O5-C6 178°; C4-O5-C6-C7 0°; Cl1-C2-C12-C13 131° | 2.38
4: Cl1-C2-C3-C4 -179°; C2-C3-C4-O5 53°; C3-C4-O5-C6 73°; C4-O5-C6-C7 -170°; Cl1-C2-C12-C13 132° | 6.71
5: Cl1-C2-C3-C4 -64°; C2-C3-C4-O5 -58°; C3-C4-O5-C6 -77°; C4-O5-C6-C7 175°; Cl1-C2-C12-C13 -58° | 6.93

Cc1cc(N(C)CCN)c(C(F)(F)F)c(C#N)c1Br

1: C3-C4-N5-C6 19°; C4-N5-C7-C8 97°; N5-C7-C8-N9 -54°; C7-C8-N9-H31 -180°; C4-C10-C11-F12 137° | 0.00
2: C3-C4-N5-C6 20°; C4-N5-C7-C8 47°; N5-C7-C8-N9 58°; C7-C8-N9-H31 72°; C4-C10-C11-F12 26° | 3.75
3: C3-C4-N5-C6 -20°; C4-N5-C7-C8 168°; N5-C7-C8-N9 -55°; C7-C8-N9-H31 48°; C4-C10-C11-F12 106° | 4.81
4: C3-C4-N5-C6 -44°; C4-N5-C7-C8 157°; N5-C7-C8-N9 -178°; C7-C8-N9-H31 59°; C4-C10-C11-F12 61° | 7.07

CC#C/C=C/C=C/C=C/C(=O)OC

1: C4-C5-C6-C7 -180°; C6-C7-C8-C9 -180°; C8-C9-C10-O11 0°; C9-C10-O12-C13 180° | 0.00
2: C4-C5-C6-C7 180°; C6-C7-C8-C9 180°; C8-C9-C10-O11 -180°; C9-C10-O12-C13 180° | 2.72
3: C4-C5-C6-C7 179°; C6-C7-C8-C9 -19°; C8-C9-C10-O11 1°; C9-C10-O12-C13 180° | 13.45
4: C4-C5-C6-C7 180°; C6-C7-C8-C9 -21°; C8-C9-C10-O11 -179°; C9-C10-O12-C13 180° | 16.14
5: C4-C5-C6-C7 23°; C6-C7-C8-C9 -180°; C8-C9-C10-O11 -180°; C9-C10-O12-C13 -180° | 16.59